# Computed conformers of C=C[C@H](O)S/C=C/c1ccccc1 (gas phase, atoms numbered as in the SMILES, hydrogens last, ±0.4 kJ/mol)

conformer	shape	energy above the lowest (kJ/mol)
1	C1-C2-C3-O4 6°; C2-C3-O4-H18 -169°; C2-C3-S5-C6 61°; C3-S5-C6-C7 158°; C6-C7-C8-C9 175°	0.00
2	C1-C2-C3-O4 3°; C2-C3-O4-H18 -173°; C2-C3-S5-C6 58°; C3-S5-C6-C7 -162°; C6-C7-C8-C9 -2°	0.14
3	C1-C2-C3-O4 4°; C2-C3-O4-H18 -172°; C2-C3-S5-C6 59°; C3-S5-C6-C7 -168°; C6-C7-C8-C9 -13°	0.46
4	C1-C2-C3-O4 -2°; C2-C3-O4-H18 -66°; C2-C3-S5-C6 -171°; C3-S5-C6-C7 155°; C6-C7-C8-C9 173°	1.11
5	C1-C2-C3-O4 -126°; C2-C3-O4-H18 -173°; C2-C3-S5-C6 60°; C3-S5-C6-C7 -147°; C6-C7-C8-C9 -167°	5.09